Enthalpies of isomers of C11H14O2, calculated (gas phase, 298.15 K, from a machine-learned potential, ±0.02 eV):

isomer: ΔH relative to the lowest isomer listed (eV)
- CCc1cc(CO)cc(C(C)=O)c1: 0.000
- COC[C@@H](C=O)c1ccc(C)cc1: 0.796